Calculated geometry (isolated molecules, Å, at the energy minimum):

24
C7H13N3O
C 1.731 -0.899 -1.441
C 0.957 -0.262 -0.293
H 1.721 -0.257 -2.317
N -0.426 0.850 -1.895
C -1.423 0.296 0.160
H 2.011 -1.503 1.082
H 0.420 -2.133 0.660
C -1.897 -0.470 1.274
H -1.560 -1.422 1.630
H -0.653 1.789 -1.579
H -1.194 0.564 -2.489
C -2.920 0.270 1.750
H 1.288 -1.859 -1.704
N -0.437 -0.033 -0.772
H 2.608 0.887 0.495
H 1.021 1.544 0.907
C 0.977 -1.224 0.888
H 1.668 1.738 -0.732
H -3.606 0.130 2.566
N -2.137 1.392 0.007
C 1.600 1.061 0.118
O -3.093 1.380 1.022
H 0.581 -0.774 1.795
H 2.763 -1.064 -1.133

Structure: CC(C)(C)N(N)c1ccon1

30
C8H12BN5O4
N 0.174 -0.147 1.080
C 0.163 1.345 0.950
N 2.384 -0.873 -2.796
B -1.574 -2.310 -1.717
O 1.407 -0.530 1.695
H 2.310 1.482 0.668
H -1.103 1.407 -0.824
H 1.380 1.614 -0.839
H 1.017 1.629 2.921
N -3.092 -1.319 1.248
H 1.112 -1.066 2.436
O -2.550 -3.234 -1.563
C 1.245 -1.044 -0.998
C -1.102 1.754 0.209
C -1.137 -1.440 -0.447
H 1.418 2.958 0.290
H -2.938 -3.270 -0.687
O 3.160 -1.389 -1.786
H -0.405 -1.472 -3.044
C 0.115 1.888 2.372
H 0.032 2.974 2.342
O -1.049 -2.179 -2.951
C 0.058 -0.893 -0.127
H -1.150 2.842 0.190
H -0.750 1.487 2.898
N 1.234 -0.664 -2.331
H -1.993 1.380 0.710
C 1.398 1.871 0.221
C -2.180 -1.309 0.532
N 2.418 -1.492 -0.653

Structure: CC(C)(C)N(O)/C(=C(\C#N)B(O)O)c1nnon1

38
C11H18N6O2S
C 1.208 1.800 -0.276
H 0.914 2.540 0.466
S -1.973 1.451 0.818
H 1.484 -3.282 1.197
H 2.656 -1.270 2.998
C -2.967 0.423 -1.137
O -1.525 -0.431 -3.587
H -1.213 -1.703 1.156
H -0.714 3.725 -1.247
C -1.097 -0.880 -2.316
H -1.100 -1.005 2.776
O 0.399 0.930 2.342
H 1.198 -0.878 3.929
C 1.430 -2.273 0.791
H 0.821 -2.320 -0.112
C 1.605 -1.518 3.148
N 0.277 2.230 -3.711
H 0.998 -0.290 -0.607
N -3.298 1.203 -0.132
N -0.477 3.137 -3.191
H 2.292 1.707 -0.273
H 1.131 1.347 2.804
H -3.718 0.158 -1.868
H -0.697 -2.704 2.511
C 0.829 -1.350 1.846
N 1.048 1.631 -2.762
H -1.508 -1.884 -2.207
C 0.736 2.210 -1.623
H -1.001 0.339 -3.834
C -0.906 0.501 -0.136
H 2.439 -1.957 0.524
H 1.535 -2.549 3.490
H -0.009 -0.960 -2.276
C -1.610 -0.007 -1.202
C -0.640 -1.704 2.081
N -0.195 3.140 -1.880
C 0.584 0.438 0.087
N 1.063 0.054 1.410

Structure: CC(C)(C)N(O)[C@H](Cc1nnn[nH]1)c1sncc1CO

35
C10H22N2O
H 1.136 -1.945 -0.318
C 1.871 1.807 -0.599
C 0.667 0.594 -2.429
C -0.343 0.043 0.438
H -2.018 0.594 1.644
H 0.929 3.318 -2.588
H -1.012 -3.512 1.149
H 1.765 2.492 0.242
C -0.047 -3.001 1.136
C 0.087 -2.263 -0.190
O -1.771 1.251 -0.942
N -0.489 1.307 -0.288
H -0.451 0.885 2.387
C 0.141 2.975 -1.918
H 0.981 -1.560 2.390
H 1.046 -0.356 -2.054
C 0.039 -2.118 2.382
C -1.150 -1.162 2.540
N -0.828 -1.137 -0.276
H 0.728 -3.771 1.180
H -2.047 -1.680 2.201
H -0.292 0.429 -2.919
H -0.782 2.895 -2.488
H -1.296 -0.944 3.600
H 0.732 -0.064 0.613
C -1.024 0.168 1.795
H -2.242 1.987 -0.548
H 2.280 0.866 -0.235
H 2.593 2.227 -1.299
H 0.075 -2.776 3.252
H -1.048 -0.903 -1.230
C 0.534 1.630 -1.313
H -0.139 -2.953 -1.004
H 0.006 3.717 -1.131
H 1.368 0.959 -3.181

Structure: CC(C)(C)N(O)[C@H]1CCCCCN1

40
C12H20N4O3S
H -1.285 0.394 1.710
H -0.027 3.409 -1.411
C 0.527 -0.195 2.554
H -1.744 2.134 -2.838
C 0.713 2.722 -1.817
H -1.435 0.439 -3.252
H 1.629 1.453 3.095
H 1.569 2.686 -1.145
H 1.516 0.627 -3.478
H -2.987 -2.922 1.092
C 0.292 0.470 0.318
H 0.771 -0.663 -2.526
C 0.891 1.646 1.167
C -0.457 -0.256 1.413
H -0.529 1.734 -4.053
H 1.096 -0.160 -0.057
H -1.104 -0.418 3.965
H -2.362 1.218 -0.493
H 0.329 -1.393 4.411
C -0.978 -1.691 1.458
N 2.320 -2.782 0.727
C -0.268 -2.659 0.539
C 1.174 0.349 -2.482
H 1.426 -0.774 2.308
N -0.919 -3.382 -0.294
H 0.318 2.555 0.999
C -0.974 1.416 -3.110
O -0.086 -4.199 -1.029
C -0.248 -0.982 3.587
H 1.930 1.830 0.887
S -2.763 -1.605 1.149
N 0.776 1.235 2.601
C 1.166 -2.752 0.647
C 0.102 1.337 -2.031
H 2.045 0.352 -1.827
N -0.553 0.777 -0.826
O -1.546 1.713 -0.377
H 1.059 3.118 -2.772
O -0.683 -2.115 2.797
H -0.699 -4.666 -1.604

Structure: CC(C)(C)N(O)[C@H]1CN[C@H]2CO[C@](S)(/C(C#N)=N/O)[C@H]12

40
C12H20N4O3S
H 1.330 1.372 0.145
O 0.056 -2.342 -4.813
C -0.874 1.024 3.228
C -0.931 -0.143 0.290
H -1.343 -1.587 2.684
H 1.835 1.309 2.971
H -0.654 2.047 2.927
H -2.119 1.575 1.022
C -1.992 0.966 0.134
H -1.249 -1.234 -1.538
H 0.321 -2.106 2.370
C 0.435 1.394 -2.436
H -0.807 -2.678 -5.070
C -0.297 -1.390 2.912
C 0.838 -0.704 -1.643
C 0.880 -1.330 -3.032
H 1.495 0.124 4.238
H -0.160 -1.561 3.979
H 1.480 -1.100 0.500
O 0.663 1.517 0.832
N 3.154 -1.282 -4.286
H -1.598 0.718 -2.790
S 1.866 -1.775 -0.614
H -1.904 0.787 2.966
H -1.357 -1.044 0.723
H 0.552 1.257 -3.513
H 0.626 2.437 -2.192
C 0.113 0.046 2.591
N 0.235 0.177 1.117
C -0.603 -0.427 -1.204
H 2.229 -0.396 2.717
C -0.931 0.901 -1.948
O 1.420 0.602 -1.748
N -0.179 -1.823 -3.556
N -1.576 1.802 -0.989
H -0.788 0.963 4.313
H -0.869 2.427 -0.625
H -2.952 0.498 -0.100
C 1.508 0.290 3.162
C 2.143 -1.313 -3.723

Structure: CC(C)(C)N(O)[C@H]1CN[C@H]2CO[C@](S)(/C(C#N)=N/O)[C@@H]12